Tautomers (computed, gas phase, 298.15 K, ±0.02 to 0.04 eV)

tautomer A,tautomer B,ΔH (A to B) (eV),ΔG (A to B) (eV),B at equilibrium (%)
C#CC1=CCC2=NCC(=NO)NC2=C1N=N,C#Cc1ccc2ncc(NO)nc2c1NN,-1.152,-1.145,>99
C#CC1=CCC2=C(N=C(N=O)CN2)C1=NN,C#Cc1ccc2ncc(NO)nc2c1NN,-1.797,-1.791,>99
C#CC1=CCC2=NCC(=NO)N=C2C1=NN,C#Cc1ccc2ncc(NO)nc2c1NN,-1.090,-1.093,>99
C#Cc1ccc2c(c1N=N)NC(NO)C=N2,C#Cc1ccc2ncc(NO)nc2c1NN,-0.813,-0.827,>99
C#CC1=CC=CC(C(=O)O)C1=N,C#Cc1cccc(C(=O)O)c1N,-1.406,-1.428,>99
C#CC1C=CC=C(C(=O)O)C1=N,C#Cc1cccc(C(=O)O)c1N,-1.523,-1.546,>99
C#Cc1cccc(CB(O)OCC=C2N=c3cn[nH]c3=CN2)c1,C#Cc1cccc(CB(O)OCCc2ncc3[nH]ncc3n2)c1,-1.415,-1.387,>99
C#Cc1cccc(CB(O)OCCc2ncc3n[nH]cc3n2)c1,C#Cc1cccc(CB(O)OCCc2ncc3[nH]ncc3n2)c1,-0.280,-0.252,>99
C#Cc1cccc(CB(O)OCC=C2N=Cc3[nH]ncc3N2)c1,C#Cc1cccc(CB(O)OCCc2ncc3[nH]ncc3n2)c1,-1.040,-1.025,>99
C#Cc1cccc(CB(O)OCCc2nc3cnnc-3c[nH]2)c1,C#Cc1cccc(CB(O)OCCc2ncc3[nH]ncc3n2)c1,-1.068,-1.038,>99
C#Cc1cccc2c1=CNC(=CCn1cnc(OC)n1)C=2,C#Cc1cccc2cc(CCn3cnc(OC)n3)ncc12,-1.135,-1.130,>99
C#Cc1ccccc1CN=O,C#Cc1ccccc1C=NO,-0.774,-0.763,>99
C#Cc1ccc[nH]c1=NO,C#Cc1cccnc1NO,-0.213,-0.203,>99
C#Cc1cn(CCCS(=O)(=O)c2cncc(CN=O)c2)nn1,C#Cc1cn(CCCS(=O)(=O)c2cncc(C=NO)c2)nn1,-0.757,-0.753,>99